Calculated vibrations of NS(=O)(=O)[C@@H]1CSC[C@@H]1C(=O)Nc1conn1, C7H10N4O4S2 (gas phase, harmonic)

Frequencies (harmonic, cm-1): 31, 53, 71, 96, 103, 125, 151, 162, 181, 232, 238, 271, 288, 352, 365, 380, 392, 419, 511, 523, 538, 574, 630, 643, 664, 671, 709, 721, 734, 740, 780, 804, 818, 849, 902, 908, 938, 946, 985, 1002, 1046, 1057, 1089, 1117, 1123, 1145, 1169, 1190, 1228, 1253, 1269, 1275, 1294, 1306, 1335, 1349, 1375, 1407, 1411, 1495, 1506, 1572, 1593, 1666, 1726, 3072, 3084, 3088, 3108, 3128, 3149, 3335, 3479, 3483, 3628
Zero-point energy: 123.0 kcal/mol
Entropy at 298.15 K (vibrations below 60 cm^-1 counted as 60): 526.1 J/(mol K)
Rotational constants (GHz): 0.588, 0.294, 0.237